## Geometry and vibrations (calculated, gas phase, Å, at the energy minimum)

### C/N=C/c1ccc(F)cc1, C8H8FN

Vibrational wavenumbers, cm⁻¹: 72, 124, 137, 197, 230, 339, 376, 397, 428, 450, 527, 588, 643, 727, 806, 833, 854, 881, 951, 978, 995, 1032, 1036, 1110, 1140, 1157, 1171, 1245, 1268, 1319, 1327, 1396, 1443, 1446, 1488, 1508, 1551, 1640, 1656, 1709, 2995, 3000, 3091, 3113, 3180, 3206, 3218, 3219
Zero-point energy: 372 kJ/mol
Entropy at 298.15 K (vibrations below 60 cm^-1 counted as 60): 387.2 J/(mol K)
Rotational constants (GHz): 4.966, 0.623, 0.556

18
C/N=C/c1ccc(F)cc1
C -0.23 0.00 0.10
C -1.41 -0.16 0.83
H 0.87 -1.38 1.38
F -3.64 2.03 -0.96
C 3.19 -1.41 0.38
H 0.69 0.98 -1.56
H -1.39 2.22 -2.21
N 2.07 -0.63 -0.13
C -2.52 1.36 -0.61
C -2.57 0.52 0.48
C 0.97 -0.73 0.50
C -0.23 0.86 -1.00
H -3.49 0.40 1.03
H 3.56 -2.06 -0.41
H 2.93 -2.02 1.25
H -1.42 -0.83 1.68
H 4.00 -0.73 0.65
C -1.37 1.55 -1.37

### C/N=C\c1ccc(N)cc1, C8H10N2

Vibrational wavenumbers, cm⁻¹: 53, 107, 156, 221, 251, 299, 334, 388, 413, 427, 480, 533, 596, 639, 663, 726, 815, 832, 834, 867, 923, 967, 979, 981, 1033, 1091, 1131, 1146, 1163, 1199, 1229, 1313, 1326, 1358, 1416, 1435, 1469, 1494, 1517, 1557, 1626, 1655, 1673, 1693, 3018, 3085, 3090, 3114, 3168, 3174, 3185, 3207, 3572, 3677
Zero-point energy: 438 kJ/mol
Entropy at 298.15 K (vibrations below 60 cm^-1 counted as 60): 394.0 J/(mol K)
Rotational constants (GHz): 3.633, 0.758, 0.655

20
C/N=C\c1ccc(N)cc1
H -2.55 -0.26 -0.43
H -3.45 -0.26 1.10
H 0.93 2.32 -0.65
H -0.95 2.72 0.93
C 0.88 1.27 -0.40
H 0.77 -2.46 0.55
C -1.31 1.73 0.65
C 1.90 -0.92 -0.44
H -4.11 0.58 -0.29
H -1.08 -0.99 1.18
H 3.80 -1.32 -1.03
N -2.58 1.58 0.66
C -0.24 0.77 0.28
H 3.03 -2.60 -0.29
H 2.77 0.84 -1.31
C 0.80 -1.42 0.27
C -3.18 0.34 0.23
C 1.92 0.44 -0.77
N 2.92 -1.77 -0.85
C -0.25 -0.58 0.62

### C/N=C/c1ccccc1, C8H9N

Vibrational wavenumbers, cm⁻¹: 82, 136, 152, 201, 305, 365, 411, 430, 508, 626, 650, 705, 766, 863, 870, 931, 976, 995, 1012, 1017, 1034, 1048, 1100, 1140, 1156, 1174, 1191, 1249, 1329, 1351, 1398, 1443, 1485, 1488, 1508, 1532, 1630, 1652, 1708, 2994, 2999, 3090, 3112, 3172, 3184, 3195, 3206, 3212
Zero-point energy: 393 kJ/mol
Entropy at 298.15 K (vibrations below 60 cm^-1 counted as 60): 369.2 J/(mol K)
Rotational constants (GHz): 5.108, 0.911, 0.777

18
C/N=C/c1ccccc1
H 2.89 -1.72 -0.65
H 0.89 -0.63 -1.64
N -1.33 0.66 -1.57
H -3.13 1.72 -1.16
H -2.27 2.14 -2.67
H -0.47 0.43 2.26
C 2.33 -1.25 1.37
C 2.16 -1.25 -0.01
C 0.27 -0.04 1.63
H -3.15 0.63 -2.56
C 1.04 -0.64 -0.58
H -1.79 1.06 0.40
C 0.09 -0.03 0.25
C -1.10 0.62 -0.32
C 1.39 -0.65 2.19
H 1.52 -0.65 3.26
C -2.54 1.33 -2.00
H 3.20 -1.73 1.80